Bonds broken and formed (computed, gas phase, 298.15 K, bond dissociation enthalpies in kJ/mol, from a machine-learned potential, ±2 kJ/mol):

OCc1ncccc1O + hydrogen fluoride (F) → OCc1ncccc1F + water (O): ΔH 17.4 kJ/mol
  broken: C-O in OCc1ncccc1O 468.3, F-H in hydrogen fluoride (F) 570.3
  formed: C-F in OCc1ncccc1F 524.8, O-H in water (O) 496.4

CCc1ccnc(N)c1 + hydrogen ([H][H]) → 2-aminopyridine (Nc1ccccn1) + ethane (CC): ΔH -28.1 kJ/mol
  broken: C-C in CCc1ccnc(N)c1 427.8, H-H in hydrogen ([H][H]) 435.4
  formed: C-H in 2-aminopyridine (Nc1ccccn1) 468.5, C-H in ethane (CC) 422.8